# Calculated tautomers (isolated molecules, 298.15 K, ±0.6 kcal/mol)

{"tautomer_a": "CC(=O)N=c1nccc(C(=O)O)[nH]1", "tautomer_b": "CC(=O)Nc1nccc(C(=O)O)n1", "delta_h_a_to_b_kcal_per_mol": -13.4, "delta_g_a_to_b_kcal_per_mol": -13.2, "b_at_equilibrium": ">99"}
{"tautomer_a": "C=C(O)N=c1nccc(C(=O)O)[nH]1", "tautomer_b": "CC(=O)Nc1nccc(C(=O)O)n1", "delta_h_a_to_b_kcal_per_mol": -34.3, "delta_g_a_to_b_kcal_per_mol": -34.5, "b_at_equilibrium": ">99"}
{"tautomer_a": "C=C(O)N=c1nc(C(=O)O)cc[nH]1", "tautomer_b": "CC(=O)Nc1nccc(C(=O)O)n1", "delta_h_a_to_b_kcal_per_mol": -34.0, "delta_g_a_to_b_kcal_per_mol": -34.4, "b_at_equilibrium": ">99"}
{"tautomer_a": "CC(=O)N=c1nc(C(=O)O)cc[nH]1", "tautomer_b": "CC(=O)Nc1nccc(C(=O)O)n1", "delta_h_a_to_b_kcal_per_mol": -9.6, "delta_g_a_to_b_kcal_per_mol": -9.7, "b_at_equilibrium": ">99"}